## Vibrations (computed, gas phase, harmonic)

### COC(=O)/C=C(/O)CCF, C6H9FO3

Frequencies (harmonic, cm-1): 37, 54, 113, 132, 162, 194, 230, 237, 285, 365, 401, 436, 504, 530, 664, 753, 768, 815, 871, 889, 967, 991, 1043, 1070, 1108, 1178, 1186, 1222, 1235, 1273, 1294, 1348, 1379, 1417, 1446, 1475, 1482, 1496, 1509, 1522, 1725, 1758, 3047, 3064, 3081, 3138, 3143, 3144, 3178, 3217, 3782
Zero-point energy: 397 kJ/mol
Entropy at 298.15 K (vibrations below 60 cm^-1 counted as 60): 427.7 J/(mol K)
Rotational constants (GHz): 3.454, 0.591, 0.522

### COC(=O)/C=C(/O)CCc1ccccc1, C12H14O3

Frequencies (harmonic, cm-1): 24, 29, 52, 68, 94, 115, 159, 167, 190, 237, 266, 321, 348, 375, 409, 412, 485, 507, 526, 576, 628, 658, 713, 752, 763, 764, 782, 827, 842, 864, 911, 938, 968, 991, 1006, 1017, 1020, 1036, 1050, 1073, 1099, 1159, 1173, 1186, 1195, 1199, 1222, 1232, 1237, 1287, 1304, 1335, 1355, 1368, 1375, 1447, 1479, 1488, 1489, 1496, 1499, 1509, 1533, 1633, 1654, 1692, 1760, 3050, 3064, 3072, 3101, 3144, 3146, 3168, 3169, 3177, 3182, 3184, 3194, 3206, 3804
Zero-point energy: 628 kJ/mol
Entropy at 298.15 K (vibrations below 60 cm^-1 counted as 60): 509.0 J/(mol K)
Rotational constants (GHz): 1.036, 0.297, 0.236

### COC(=O)/C=C(/O)CCl, C5H7ClO3

Frequencies (harmonic, cm-1): 20, 95, 127, 129, 162, 234, 266, 284, 366, 406, 497, 536, 568, 734, 767, 787, 852, 878, 928, 972, 1064, 1184, 1186, 1194, 1223, 1270, 1293, 1355, 1439, 1458, 1484, 1496, 1509, 1699, 1750, 3065, 3127, 3146, 3179, 3184, 3227, 3707
Zero-point energy: 316 kJ/mol
Entropy at 298.15 K (vibrations below 60 cm^-1 counted as 60): 409.5 J/(mol K)
Rotational constants (GHz): 3.694, 0.606, 0.524

### COC(=O)/C=C(/O)CNC(C)=O, C7H11NO4

Frequencies (harmonic, cm-1): 25, 45, 67, 94, 112, 132, 162, 200, 229, 239, 285, 338, 368, 407, 445, 460, 519, 610, 637, 724, 754, 761, 800, 854, 869, 909, 971, 1008, 1050, 1066, 1068, 1112, 1184, 1186, 1223, 1273, 1320, 1330, 1372, 1405, 1411, 1471, 1473, 1480, 1492, 1495, 1497, 1509, 1567, 1697, 1728, 1752, 3062, 3063, 3065, 3144, 3148, 3152, 3176, 3185, 3217, 3461, 3661
Zero-point energy: 488 kJ/mol
Entropy at 298.15 K (vibrations below 60 cm^-1 counted as 60): 476.5 J/(mol K)
Rotational constants (GHz): 2.259, 0.413, 0.370

### COC(=O)/C=C(\O)CNC(C)=O, C7H11NO4

Frequencies (harmonic, cm-1): 17, 37, 46, 65, 94, 127, 161, 169, 211, 269, 292, 339, 362, 418, 445, 468, 541, 622, 630, 720, 757, 775, 824, 874, 875, 934, 967, 1004, 1044, 1060, 1070, 1128, 1182, 1185, 1224, 1262, 1287, 1293, 1386, 1408, 1432, 1448, 1471, 1481, 1493, 1496, 1498, 1508, 1552, 1694, 1716, 1753, 3058, 3068, 3068, 3143, 3149, 3150, 3157, 3184, 3247, 3380, 3656
Zero-point energy: 487 kJ/mol
Entropy at 298.15 K (vibrations below 60 cm^-1 counted as 60): 483.2 J/(mol K)
Rotational constants (GHz): 1.940, 0.399, 0.370

### COC(=O)/C=C(/O)COC(C)=O, C7H10O5

Frequencies (harmonic, cm-1): 32, 48, 57, 97, 110, 124, 160, 194, 232, 239, 274, 339, 367, 406, 445, 515, 604, 630, 706, 722, 759, 774, 856, 878, 899, 970, 990, 1048, 1061, 1076, 1080, 1184, 1186, 1223, 1292, 1300, 1317, 1376, 1404, 1425, 1462, 1479, 1485, 1488, 1496, 1496, 1509, 1724, 1761, 1768, 3064, 3069, 3076, 3145, 3147, 3178, 3187, 3201, 3215, 3595
Zero-point energy: 454 kJ/mol
Entropy at 298.15 K (vibrations below 60 cm^-1 counted as 60): 475.6 J/(mol K)
Rotational constants (GHz): 2.338, 0.408, 0.368